# Conformers (computed, isolated molecules, atoms numbered as in the SMILES, hydrogens last, ±0.1 kcal/mol)

## ON[C@H]1CS[C@@H](F)S1

conformer	shape	relative energy (kcal/mol)
1	H9-O1-N2-C3 56°; O1-N2-C3-C4 -176°	0.00
2	H9-O1-N2-C3 -125°; O1-N2-C3-C4 -180°	0.44
3	H9-O1-N2-C3 -48°; O1-N2-C3-C4 -66°	1.47
4	H9-O1-N2-C3 125°; O1-N2-C3-C4 57°	1.54
5	H9-O1-N2-C3 -108°; O1-N2-C3-C4 -45°	2.64

## c1cc2cc(OC[C@H]3CC[C@H]4CCCCC[C@H]4C3)ccc2cn1

conformer	shape	relative energy (kcal/mol)
1	C4-C5-O6-C7 -1°; C5-O6-C7-C8 180°; O6-C7-C8-C9 174°; C7 on C8 equatorial; C12 on C11 axial; C16 on C17 equatorial	0.00
2	C4-C5-O6-C7 176°; C5-O6-C7-C8 -178°; O6-C7-C8-C9 174°; C7 on C8 equatorial; C12 on C11 axial; C16 on C17 equatorial	1.74
3	C4-C5-O6-C7 171°; C5-O6-C7-C8 -74°; O6-C7-C8-C9 179°; C7 on C8 equatorial; C12 on C11 axial; C16 on C17 equatorial	2.32
4	C4-C5-O6-C7 5°; C5-O6-C7-C8 -102°; O6-C7-C8-C9 -59°; C7 on C8 equatorial; C12 on C11 axial; C16 on C17 equatorial	2.35
5	C4-C5-O6-C7 1°; C5-O6-C7-C8 -101°; O6-C7-C8-C9 -61°; C7 on C8 equatorial; C12 on C11 axial; C16 on C17 equatorial	2.37

## c1cc2cc(OC[C@H]3CC[C@@H]4CCCCC[C@H]4C3)ccc2cn1

conformer	shape	relative energy (kcal/mol)
1	C4-C5-O6-C7 -2°; C5-O6-C7-C8 180°; O6-C7-C8-C9 173°; C7 on C8 equatorial; C12 on C11 equatorial; C16 on C17 equatorial	0.00
2	C4-C5-O6-C7 -2°; C5-O6-C7-C8 -176°; O6-C7-C8-C9 61°; C7 on C8 equatorial; C12 on C11 equatorial; C16 on C17 equatorial	0.17
3	C4-C5-O6-C7 -1°; C5-O6-C7-C8 -179°; O6-C7-C8-C9 -62°; C7 on C8 equatorial; C12 on C11 equatorial; C16 on C17 equatorial	0.31
4	C4-C5-O6-C7 -4°; C5-O6-C7-C8 -78°; O6-C7-C8-C9 177°; C7 on C8 equatorial; C12 on C11 equatorial; C16 on C17 equatorial	0.76
5	C4-C5-O6-C7 180°; C5-O6-C7-C8 -179°; O6-C7-C8-C9 62°; C7 on C8 equatorial; C12 on C11 equatorial; C16 on C17 equatorial	1.70

## c1cc2cc(OC[C@H]3CC[C@@H]4CCCCC[C@@H]4C3)ccc2cn1

conformer	shape	relative energy (kcal/mol)
1	C4-C5-O6-C7 -2°; C5-O6-C7-C8 -177°; O6-C7-C8-C9 61°; C7 on C8 equatorial; C12 on C11 equatorial; C16 on C17 axial	0.00
2	C4-C5-O6-C7 2°; C5-O6-C7-C8 178°; O6-C7-C8-C9 -62°; C7 on C8 equatorial; C12 on C11 equatorial; C16 on C17 axial	0.36
3	C4-C5-O6-C7 166°; C5-O6-C7-C8 -70°; O6-C7-C8-C9 180°; C7 on C8 equatorial; C12 on C11 equatorial; C16 on C17 axial	0.82
4	C4-C5-O6-C7 168°; C5-O6-C7-C8 -72°; O6-C7-C8-C9 -179°; C7 on C8 equatorial; C12 on C11 equatorial; C16 on C17 axial	0.83
5	C4-C5-O6-C7 6°; C5-O6-C7-C8 -103°; O6-C7-C8-C9 66°; C7 on C8 equatorial; C12 on C11 equatorial; C16 on C17 axial	1.15

## O=C(O)C/C=C/C(=O)OCCc1ccccc1

conformer	shape	relative energy (kcal/mol)
1	O1-C2-O3-H18 0°; O1-C2-C4-C5 -8°; C2-C4-C5-C6 -129°; C5-C6-C7-O8 3°; C6-C7-O9-C10 180°	0.00
2	O1-C2-O3-H18 0°; O1-C2-C4-C5 -8°; C2-C4-C5-C6 -130°; C5-C6-C7-O8 3°; C6-C7-O9-C10 -180°	0.05
3	O1-C2-O3-H18 -1°; O1-C2-C4-C5 126°; C2-C4-C5-C6 -122°; C5-C6-C7-O8 0°; C6-C7-O9-C10 180°	0.19
4	O1-C2-O3-H18 1°; O1-C2-C4-C5 -125°; C2-C4-C5-C6 119°; C5-C6-C7-O8 -1°; C6-C7-O9-C10 -179°	0.21
5	O1-C2-O3-H18 0°; O1-C2-C4-C5 -10°; C2-C4-C5-C6 -132°; C5-C6-C7-O8 -179°; C6-C7-O9-C10 -180°	0.34

## Nc1ccc(/C=C\C=C\Br)cc1

conformer	shape	relative energy (kcal/mol)
1	H13-N1-C2-C3 158°; C4-C5-C6-C7 -38°; C6-C7-C8-C9 173°	0.00
2	H13-N1-C2-C3 -157°; C4-C5-C6-C7 -144°; C6-C7-C8-C9 -173°	0.01
3	H13-N1-C2-C3 -156°; C4-C5-C6-C7 142°; C6-C7-C8-C9 -39°	3.72